Calculated enthalpies of homolysis of CCCOC(=O)CCO (isolated molecules, 298.15 K, ±0.5 kcal/mol)

bond: radicals formed; enthalpy of homolysis (kcal/mol)
C-C: [CH2]C(=O)OCCC + [CH2]O; 85.7
C-C: ethyl radical ([CH2]C) + [CH2]OC(=O)CCO; 89.6
C-C: methyl radical ([CH3]) + [CH2]COC(=O)CCO; 90.9
C-O: [CH2]CC + [O]C(=O)CCO; 91.7
C-H: CCCOC(=O)C[CH]O + hydrogen atom ([H]); 95.0
C-C: CCCO[C]=O + [CH2]CO; 95.9
C-H: CCCOC(=O)[CH]CO + hydrogen atom ([H]); 96.3
C-O: [CH2]CC(=O)OCCC + hydroxyl radical ([OH]); 96.5
C-H: CC[CH]OC(=O)CCO + hydrogen atom ([H]); 98.5
C-H: C[CH]COC(=O)CCO + hydrogen atom ([H]); 99.8
C-O: CCC[O] + O=[C]CCO; 101.4
C-H: [CH2]CCOC(=O)CCO + hydrogen atom ([H]); 101.9
O-H: CCCOC(=O)CC[O] + hydrogen atom ([H]); 108.0